Computed vibrations (gas phase, harmonic):

CO[C@@H]1CCC[C@@H](S(C)(=O)=O)O1, C7H14O4S

Harmonic vibrations (cm^-1): 50, 68, 107, 143, 154, 189, 195, 227, 258, 280, 310, 317, 390, 398, 444, 456, 524, 533, 585, 697, 728, 824, 850, 890, 910, 930, 967, 973, 986, 1033, 1059, 1086, 1100, 1131, 1165, 1173, 1190, 1195, 1231, 1246, 1293, 1300, 1345, 1352, 1370, 1376, 1387, 1395, 1400, 1409, 1458, 1466, 1480, 1484, 1489, 1501, 1504, 1523, 3020, 3023, 3038, 3044, 3056, 3056, 3067, 3096, 3103, 3114, 3122, 3157, 3170, 3187
Zero-point energy: 5.937 eV
Entropy at 298.15 K (vibrations below 60 cm^-1 counted as 60): 460.7 J/(mol K)
Rotational constants (GHz): 1.331, 0.627, 0.514

CS(=O)(=O)[C@@H]1CC[C@@H]2CN[C@@H]2C1, C8H15NO2S

Harmonic vibrations (cm^-1): 55, 65, 137, 144, 199, 213, 234, 248, 289, 334, 361, 409, 446, 490, 518, 539, 578, 662, 731, 776, 816, 833, 865, 898, 930, 953, 970, 980, 1000, 1013, 1023, 1054, 1071, 1102, 1130, 1140, 1159, 1176, 1187, 1217, 1226, 1272, 1276, 1292, 1319, 1336, 1348, 1351, 1355, 1368, 1379, 1385, 1392, 1404, 1463, 1465, 1493, 1500, 1519, 1523, 3010, 3025, 3039, 3045, 3051, 3062, 3071, 3074, 3083, 3089, 3103, 3126, 3167, 3176, 3542
Zero-point energy: 6.340 eV
Entropy at 298.15 K (vibrations below 60 cm^-1 counted as 60): 442.8 J/(mol K)
Rotational constants (GHz): 1.967, 0.490, 0.445

CS(=O)(=O)[C@@H]1CC[C@@H]2CN[C@H]2C1, C8H15NO2S

Harmonic vibrations (cm^-1): 39, 91, 150, 192, 214, 238, 249, 296, 318, 347, 352, 416, 438, 484, 512, 532, 606, 634, 730, 772, 788, 824, 847, 926, 945, 952, 967, 977, 979, 988, 1032, 1044, 1086, 1123, 1140, 1148, 1169, 1174, 1199, 1208, 1231, 1262, 1288, 1304, 1310, 1338, 1347, 1350, 1360, 1364, 1375, 1379, 1432, 1456, 1461, 1464, 1487, 1500, 1508, 1520, 3000, 3020, 3029, 3032, 3049, 3053, 3058, 3065, 3083, 3110, 3112, 3113, 3168, 3181, 3511
Zero-point energy: 6.351 eV
Entropy at 298.15 K (vibrations below 60 cm^-1 counted as 60): 432.5 J/(mol K)
Rotational constants (GHz): 1.674, 0.591, 0.532

CS(=O)(=O)[C@@H]1CC[C@H]2CN[C@H]2C1, C8H15NO2S

Harmonic vibrations (cm^-1): 48, 69, 150, 166, 184, 207, 249, 278, 301, 341, 356, 366, 457, 481, 507, 540, 644, 682, 767, 774, 805, 823, 855, 895, 924, 965, 969, 978, 990, 1007, 1018, 1058, 1079, 1107, 1120, 1140, 1160, 1176, 1203, 1227, 1232, 1262, 1270, 1302, 1327, 1345, 1350, 1358, 1365, 1372, 1378, 1389, 1400, 1410, 1461, 1466, 1482, 1495, 1506, 1523, 2996, 3022, 3036, 3038, 3042, 3061, 3064, 3082, 3088, 3089, 3104, 3111, 3167, 3180, 3521
Zero-point energy: 6.345 eV
Entropy at 298.15 K (vibrations below 60 cm^-1 counted as 60): 439.7 J/(mol K)
Rotational constants (GHz): 1.851, 0.508, 0.464

C=C[C@@H](CC)S/C=C/[SiH3], C7H14SSi

Harmonic vibrations (cm^-1): 33, 45, 67, 94, 105, 129, 184, 193, 219, 266, 282, 316, 320, 397, 464, 629, 630, 657, 781, 786, 794, 805, 841, 901, 939, 949, 951, 959, 979, 988, 1018, 1034, 1085, 1129, 1183, 1211, 1239, 1283, 1315, 1318, 1344, 1374, 1419, 1461, 1497, 1506, 1513, 1589, 1685, 2239, 2244, 2247, 3036, 3041, 3052, 3081, 3116, 3126, 3130, 3141, 3148, 3152, 3237
Zero-point energy: 5.077 eV
Entropy at 298.15 K (vibrations below 60 cm^-1 counted as 60): 471.2 J/(mol K)
Rotational constants (GHz): 2.399, 0.476, 0.415

NC(=O)[P@@H]CCF, C3H7FNOP

Harmonic vibrations (cm^-1): 34, 58, 130, 144, 168, 276, 337, 417, 461, 508, 634, 656, 678, 706, 848, 924, 988, 1030, 1088, 1097, 1232, 1258, 1308, 1332, 1416, 1438, 1528, 1623, 1722, 2421, 3058, 3065, 3112, 3129, 3594, 3739
Zero-point energy: 2.861 eV
Entropy at 298.15 K (vibrations below 60 cm^-1 counted as 60): 389.7 J/(mol K)
Rotational constants (GHz): 3.235, 1.338, 1.284